# Computed bond strengths (gas phase, 298.15 K, ±0.03 eV)

## CCCNS(=O)(=O)c1cccc(S(C)(=O)=O)c1

bond: radicals formed; bond dissociation enthalpy (eV)
C-S: CCCNS(=O)(=O)c1cccc([S](=O)=O)c1 + [CH3] (methyl radical); 3.153
N-S: CCC[NH] + CS(=O)(=O)c1cccc([S](=O)=O)c1; 3.290
C-S: CCCNS(=O)(=O)c1c[c]ccc1 + C[S](=O)=O; 3.585
C-S: CCCN[S](=O)=O + CS(=O)(=O)c1c[c]ccc1; 3.682
C-C: [CH2]C (ethyl radical) + [CH2]NS(=O)(=O)c1cccc(S(C)(=O)=O)c1; 3.699
C-C: [CH3] (methyl radical) + [CH2]CNS(=O)(=O)c1cccc(S(C)(=O)=O)c1; 3.927
C-N: [CH2]CC + CS(=O)(=O)c1cccc(S([NH])(=O)=O)c1; 3.954
C-H: CC[CH]NS(=O)(=O)c1cccc(S(C)(=O)=O)c1 + [H] (hydrogen atom); 4.105
C-H: C[CH]CNS(=O)(=O)c1cccc(S(C)(=O)=O)c1 + [H] (hydrogen atom); 4.303
N-H: CCC[N]S(=O)(=O)c1cccc(S(C)(=O)=O)c1 + [H] (hydrogen atom); 4.407
C-H: [CH2]CCNS(=O)(=O)c1cccc(S(C)(=O)=O)c1 + [H] (hydrogen atom); 4.417
C-H: [CH2]S(=O)(=O)c1cccc(S(=O)(=O)NCCC)c1 + [H] (hydrogen atom); 4.531
C-H: CCCNS(=O)(=O)c1c[c]cc(S(C)(=O)=O)c1 + [H] (hydrogen atom); 4.926
C-H: CCCNS(=O)(=O)c1[c]ccc(S(C)(=O)=O)c1 + [H] (hydrogen atom); 4.982
C-H: CCCNS(=O)(=O)c1cc[c]c(S(C)(=O)=O)c1 + [H] (hydrogen atom); 4.990
C-H: CCCNS(=O)(=O)c1[c]c(S(C)(=O)=O)ccc1 + [H] (hydrogen atom); 4.991

## CCCNS(=O)(=O)c1cccc([N+](=O)[O-])c1

C-N: CCCNS(=O)(=O)c1c[c]ccc1 + O=[N+][O-]; 3.123
N-S: CCC[NH] + O=[N+]([O-])c1cccc([S](=O)=O)c1; 3.278
C-S: CCCN[S](=O)=O + O=[N+]([O-])c1c[c]ccc1; 3.640
C-C: [CH2]C (ethyl radical) + [CH2]NS(=O)(=O)c1cccc([N+](=O)[O-])c1; 3.691
C-C: [CH3] (methyl radical) + [CH2]CNS(=O)(=O)c1cccc([N+](=O)[O-])c1; 3.923
C-N: [CH2]CC + [NH]S(=O)(=O)c1cccc([N+](=O)[O-])c1; 3.934
C-H: CC[CH]NS(=O)(=O)c1cccc([N+](=O)[O-])c1 + [H] (hydrogen atom); 4.095
C-H: C[CH]CNS(=O)(=O)c1cccc([N+](=O)[O-])c1 + [H] (hydrogen atom); 4.303
C-H: [CH2]CCNS(=O)(=O)c1cccc([N+](=O)[O-])c1 + [H] (hydrogen atom); 4.378
N-H: CCC[N]S(=O)(=O)c1cccc([N+](=O)[O-])c1 + [H] (hydrogen atom); 4.389
C-H: CCCNS(=O)(=O)c1c[c]cc([N+](=O)[O-])c1 + [H] (hydrogen atom); 4.938
C-H: CCCNS(=O)(=O)c1[c]ccc([N+](=O)[O-])c1 + [H] (hydrogen atom); 4.988
C-H: CCCNS(=O)(=O)c1cc[c]c([N+](=O)[O-])c1 + [H] (hydrogen atom); 5.029
C-H: CCCNS(=O)(=O)c1[c]c([N+](=O)[O-])ccc1 + [H] (hydrogen atom); 5.057

## CCCNS(=O)(=O)c1ccccc1

N-S: CCC[NH] + O=[S](=O)c1ccccc1; 3.223
C-C: [CH2]C (ethyl radical) + [CH2]NS(=O)(=O)c1ccccc1; 3.679
C-S: CCCN[S](=O)=O + [c]1ccccc1 (phenyl radical); 3.687
C-N: [CH2]CC + [NH]S(=O)(=O)c1ccccc1; 3.897
C-C: [CH3] (methyl radical) + [CH2]CNS(=O)(=O)c1ccccc1; 3.912
C-H: CC[CH]NS(=O)(=O)c1ccccc1 + [H] (hydrogen atom); 4.107
C-H: C[CH]CNS(=O)(=O)c1ccccc1 + [H] (hydrogen atom); 4.301
C-H: [CH2]CCNS(=O)(=O)c1ccccc1 + [H] (hydrogen atom); 4.378
N-H: CCC[N]S(=O)(=O)c1ccccc1 + [H] (hydrogen atom); 4.390
C-H: CCCNS(=O)(=O)c1cc[c]cc1 + [H] (hydrogen atom); 4.902
C-H: CCCNS(=O)(=O)c1c[c]ccc1 + [H] (hydrogen atom); 4.904
C-H: CCCNS(=O)(=O)c1[c]cccc1 + [H] (hydrogen atom); 4.951

## CCNS(=O)(=O)c1cccc(C)c1

N-S: CC[NH] + Cc1cccc([S](=O)=O)c1; 3.220
C-S: CCN[S](=O)=O + Cc1c[c]ccc1; 3.684
C-C: [CH3] (methyl radical) + [CH2]NS(=O)(=O)c1cccc(C)c1; 3.717
C-N: [CH2]C (ethyl radical) + Cc1cccc(S([NH])(=O)=O)c1; 3.877
C-H: [CH2]c1cccc(S(=O)(=O)NCC)c1 + [H] (hydrogen atom); 3.901
C-H: C[CH]NS(=O)(=O)c1cccc(C)c1 + [H] (hydrogen atom); 4.095
N-H: CC[N]S(=O)(=O)c1cccc(C)c1 + [H] (hydrogen atom); 4.371
C-H: [CH2]CNS(=O)(=O)c1cccc(C)c1 + [H] (hydrogen atom); 4.432
C-C: CCNS(=O)(=O)c1c[c]ccc1 + [CH3] (methyl radical); 4.508
C-H: CCNS(=O)(=O)c1cc[c]c(C)c1 + [H] (hydrogen atom); 4.896
C-H: CCNS(=O)(=O)c1c[c]cc(C)c1 + [H] (hydrogen atom); 4.898
C-H: CCNS(=O)(=O)c1[c]c(C)ccc1 + [H] (hydrogen atom); 4.946
C-H: CCNS(=O)(=O)c1[c]ccc(C)c1 + [H] (hydrogen atom); 4.966

## CCNS(=O)(=O)c1cccc(C=O)c1

N-S: CC[NH] + O=Cc1cccc([S](=O)=O)c1; 3.249
C-S: CCN[S](=O)=O + O=Cc1c[c]ccc1; 3.645
C-C: [CH3] (methyl radical) + [CH2]NS(=O)(=O)c1cccc(C=O)c1; 3.722
C-H: CCNS(=O)(=O)c1cccc([C]=O)c1 + [H] (hydrogen atom); 3.967
C-N: [CH2]C (ethyl radical) + [NH]S(=O)(=O)c1cccc(C=O)c1; 4.012
C-H: C[CH]NS(=O)(=O)c1cccc(C=O)c1 + [H] (hydrogen atom); 4.093
C-C: CCNS(=O)(=O)c1c[c]ccc1 + [CH]=O (formyl radical); 4.274
C-H: [CH2]CNS(=O)(=O)c1cccc(C=O)c1 + [H] (hydrogen atom); 4.435
N-H: CC[N]S(=O)(=O)c1cccc(C=O)c1 + [H] (hydrogen atom); 4.475
C-H: CCNS(=O)(=O)c1c[c]cc(C=O)c1 + [H] (hydrogen atom); 4.915
C-H: CCNS(=O)(=O)c1cc[c]c(C=O)c1 + [H] (hydrogen atom); 4.948
C-H: CCNS(=O)(=O)c1[c]ccc(C=O)c1 + [H] (hydrogen atom); 4.960
C-H: CCNS(=O)(=O)c1[c]c(C=O)ccc1 + [H] (hydrogen atom); 4.984

## CCNS(=O)(=O)c1cccc(CC)c1

N-S: CC[NH] + CCc1cccc([S](=O)=O)c1; 3.222
C-C: [CH2]c1cccc(S(=O)(=O)NCC)c1 + [CH3] (methyl radical); 3.383
C-S: CCN[S](=O)=O + CCc1c[c]ccc1; 3.690
C-C: [CH3] (methyl radical) + [CH2]NS(=O)(=O)c1cccc(CC)c1; 3.716
C-H: C[CH]c1cccc(S(=O)(=O)NCC)c1 + [H] (hydrogen atom); 3.826
C-N: [CH2]C (ethyl radical) + CCc1cccc(S([NH])(=O)=O)c1; 3.879
C-H: C[CH]NS(=O)(=O)c1cccc(CC)c1 + [H] (hydrogen atom); 4.094
N-H: CC[N]S(=O)(=O)c1cccc(CC)c1 + [H] (hydrogen atom); 4.372
C-H: [CH2]Cc1cccc(S(=O)(=O)NCC)c1 + [H] (hydrogen atom); 4.422
C-H: [CH2]CNS(=O)(=O)c1cccc(CC)c1 + [H] (hydrogen atom); 4.431
C-C: CCNS(=O)(=O)c1c[c]ccc1 + [CH2]C (ethyl radical); 4.470
C-H: CCNS(=O)(=O)c1cc[c]c(CC)c1 + [H] (hydrogen atom); 4.896
C-H: CCNS(=O)(=O)c1c[c]cc(CC)c1 + [H] (hydrogen atom); 4.897
C-H: CCNS(=O)(=O)c1[c]c(CC)ccc1 + [H] (hydrogen atom); 4.945
C-H: CCNS(=O)(=O)c1[c]ccc(CC)c1 + [H] (hydrogen atom); 4.966